**Isomers of C5H9NO3S (calculated, gas phase, 298.15 K, ±1.9 kJ/mol)**

isomer,ΔH relative to the lowest isomer listed (kJ/mol)
CSCNC(=O)CC(=O)O,0
CSN(CC(C)=O)C(=O)O,60
CSCNC(=O)OCC=O,85
CS/C(CCC(=O)O)=N/O,177
C[S@](=O)[C@](O)(C#N)CCO,213
COC(=O)[C@H]1N[C@@H]1[S@](C)=O,255
CCCC(=O)SC[N+](=O)[O-],337
CS(=O)(=O)[C@H]1N[C@@H]1[C@@H]1CO1,348